Conformers of N#Cc1cnc(C(=O)O)nc1, calculated (isolated molecules, atoms numbered as in the SMILES, hydrogens last, machine-learned potential, ±0.4 kJ/mol)

conformer: shape | relative energy (kJ/mol)
1: N5-C6-C7-O8 180°; C6-C7-O9-H13 0°; hydrogen bond O9-H···N5 2.00 Å | 0.0
2: N5-C6-C7-O8 -1°; C6-C7-O9-H13 -180° | 6.4